## Proton affinities (computed, gas phase, 298.15 K, ±1.8 kJ/mol)

### Oc1nnnn1C(F)F

ion formed: atom, proton affinity (kJ/mol)
- Oc1[nH+]nnn1C(F)F: N, 832.3
- Oc1n[nH+]nn1C(F)F: N, 828.6
- Oc1nn[nH+]n1C(F)F: N, 776.5
- [OH2+]c1nnnn1C(F)F: O, 596.9

### Oc1nnno1

- Oc1[nH+]nno1: N, 789.6
- Oc1n[nH+]no1: N, 752.1
- Oc1nn[nH+]o1: N, 717.0

### Oc1noc(Cl)n1

- Oc1nc(Cl)o[nH+]1: N, 810.1
- Oc1noc(Cl)[nH+]1: N, 808.5
- [OH2+]c1noc(Cl)n1: O, 637.3